## Proton affinities (computed, isolated molecules, 298.15 K, from a machine-learned potential, ±0.02 eV)

### CC(=O)CC(=O)CC(=O)CCO

ion formed	atom	proton affinity (eV)
CC(=[OH+])CC(=O)CC(=O)CCO	O	9.171
CC(=O)CC(=O)CC(=[OH+])CCO	O	9.169
CC(=O)CC(=[OH+])CC(=O)CCO	O	9.163
CC(=O)CC(=O)CC(=O)CC[OH2+]	O	9.072

### C=CCC(N)(C#N)CCc1ccccc1

ion formed	atom	proton affinity (eV)
C=CCC([NH3+])(C#N)CCc1ccccc1	N	9.534
C=CCC(N)(C#[NH+])CCc1ccccc1	N	8.728